Tautomeric equilibria (calculated, isolated molecules, 298.15 K, ±2 kJ/mol)

tautomer A: tautomer B, ΔH (A to B) (kJ/mol), ΔG (A to B) (kJ/mol)
NCOC(=O)COO: NCOC(O)=COO, 99.0, 95.1
CC(C)COC(=O)C(N)N: CC(C)COC(O)C(=N)N, 34.3, 35.7
CC(C)COC(=O)C(N)N: CC(C)COC(O)=C(N)N, 97.3, 96.9
O=C1CCC(Br)CC1C(F)(F)F: OC1=CCC(Br)CC1C(F)(F)F, 38.9, 38.5
O=C1CCC(Br)CC1C(F)(F)F: OC1=C(C(F)(F)F)CC(Br)CC1, 28.2, 28.6
COC(=O)CCC(C)C1CC1: COC(O)=CCC(C)C1CC1, 108.7, 107.3
O=[N+]([O-])CNc1ccccc1: [O-][N+](O)=CNc1ccccc1, 42.3, 39.4
CN(CS(C)(=O)=O)C(=O)CBr: CN(CS(C)(=O)=O)C(O)=CBr, 86.2, 88.5